Geometry (computed, gas phase, Å, at the energy minimum)

16
C7H6ClNS
C -1.151 0.625 1.766
H 1.578 1.892 -1.012
C -1.166 -1.632 1.491
H -1.526 -2.591 1.837
Cl -0.240 1.819 -2.501
N -1.578 -0.566 2.186
H -0.037 1.810 0.385
C 1.266 1.184 -1.776
C -0.328 -1.559 0.390
H -0.021 -2.455 -0.129
H 2.008 1.136 -2.563
H -1.491 1.481 2.334
C 0.121 -0.311 -0.044
C 1.041 -0.188 -1.197
C -0.319 0.807 0.667
S 1.843 -1.452 -1.834
SMILES: S=C(CCl)c1ccncc1

12
C4H6S2
C 0.601 0.560 0.263
H -0.646 -1.406 -0.901
H -1.187 0.690 1.311
S -2.793 -0.311 -1.094
H 2.025 1.680 -0.762
C 1.825 0.915 -0.022
H 2.679 -0.576 1.545
C -1.323 -0.913 -0.209
S 3.295 0.262 0.705
C -0.622 0.181 0.537
H -1.713 -1.660 0.482
H -2.142 0.577 -1.854
SMILES: SC=C=CCS

36
C7H17ClN4O5S2
C -0.948 -1.159 1.363
O -2.934 -0.810 -0.227
C 0.179 -0.423 -0.595
N -0.206 1.272 -3.241
C 0.678 2.118 -0.441
S -2.743 -0.932 1.194
H -4.087 -0.007 3.569
N 0.967 -1.611 -0.583
H 1.386 2.876 -0.770
C 2.398 -1.270 -0.379
H -2.256 1.316 1.692
H 0.832 -2.130 -1.437
N 2.993 -1.803 0.822
H 0.653 2.106 0.645
H 2.499 0.605 0.681
O -3.414 -1.957 1.937
H -0.605 0.585 -3.864
H -3.967 1.005 1.371
C -3.100 0.675 1.944
O 1.517 -0.505 -3.222
C 1.114 0.749 -0.941
H 2.958 -1.660 -1.227
H 2.439 -1.539 1.629
H 3.310 0.660 -0.878
H -0.719 -2.128 0.917
Cl -0.468 -1.221 3.071
H -0.315 2.373 -0.808
H -0.205 2.204 -3.628
H -0.690 -0.514 -1.244
S 1.290 0.822 -2.732
N -3.369 0.669 3.347
O -0.294 -0.120 0.746
C 2.444 0.264 -0.353
H -2.545 0.422 3.875
O 2.201 1.881 -3.025
H 3.008 -2.814 0.791
SMILES: C[C@@]1(S(N)(=O)=O)C[C@@H](N)N[C@H]1O[C@@H](Cl)S(=O)(=O)CN

36
C7H17ClN4O5S2
S -2.154 -1.662 1.302
H -1.142 1.866 1.318
C 3.376 1.534 -0.566
N -1.991 0.610 -2.956
H -1.690 1.571 -2.850
H 4.400 1.630 -0.926
H -1.284 -1.878 3.345
H 1.481 1.876 -1.201
Cl 2.594 0.384 2.617
O -2.092 -2.650 0.268
H -1.801 -1.208 -2.023
H -3.404 -0.198 -0.545
N 2.432 2.039 -1.510
N -0.987 -2.074 2.398
O -3.376 -1.387 1.989
H 0.461 -0.379 -1.919
C -1.619 -0.154 -1.797
H 0.146 -1.435 0.103
H -0.930 0.657 2.576
H 3.302 2.040 0.396
C -0.133 -0.381 0.019
C -2.417 0.257 -0.568
H -2.545 1.340 -0.578
H 2.539 1.574 -2.401
O 0.866 0.379 0.714
H -1.565 0.242 -3.795
S 3.253 -0.237 -0.191
C 1.984 -0.317 1.119
O 4.500 -0.708 0.331
C -1.546 0.941 1.725
H 1.800 -1.380 1.285
C -1.536 -0.120 0.635
O 2.630 -0.903 -1.309
N -0.238 0.069 -1.338
H -2.568 1.110 2.054
H -0.745 -3.049 2.279
SMILES: C[C@@]1(S(N)(=O)=O)C[C@@H](N)N[C@H]1O[C@H](Cl)S(=O)(=O)CN

36
C7H17ClN4O5S2
O 0.493 -0.118 0.499
O -1.267 -1.847 1.910
H -1.988 -0.618 0.609
H 0.053 -1.302 -3.168
S 0.100 -1.815 2.367
C 0.772 -0.214 1.832
H -3.243 -0.018 -0.365
H 2.420 0.251 -1.147
C 1.013 -3.044 1.410
N 1.647 0.880 -1.313
C 0.872 1.139 -0.158
H -0.057 3.720 0.383
C -0.437 1.395 -2.199
H 0.940 -2.743 0.366
H -0.521 -4.375 1.368
C -0.351 1.879 -0.737
H 0.853 3.598 -1.136
H 1.409 1.733 0.579
N 0.456 -4.348 1.627
N 0.463 -0.985 -2.298
H 1.249 0.605 -3.340
Cl 2.536 -0.195 2.178
O -2.879 2.384 -0.402
H 0.536 -4.622 2.597
O -1.512 1.739 1.574
H -0.890 3.927 -1.165
H -0.217 -1.157 -1.566
C 0.759 0.441 -2.383
H -1.374 0.889 -2.415
C -0.099 3.386 -0.652
H -0.351 2.253 -2.863
H 2.047 -2.997 1.738
H 0.310 0.557 2.450
N -2.262 0.028 -0.128
S -1.857 1.578 0.191
O 0.379 -1.984 3.759
SMILES: C[C@@]1(S(N)(=O)=O)C[C@H](N)N[C@@H]1O[C@H](Cl)S(=O)(=O)CN

29
C14H11F3S
H -1.289 -0.231 -3.353
C 0.254 -0.404 -0.896
H -1.300 4.919 0.696
H 3.404 -1.187 0.118
H 2.074 0.719 -0.707
H -0.432 3.503 -1.132
S -1.954 0.457 -2.416
H -0.056 -3.695 -0.125
H -2.624 1.414 2.768
H -1.377 -1.790 -0.977
C -1.648 1.079 0.892
C -1.400 3.844 0.754
C -2.144 1.875 1.917
C -0.508 0.817 -1.358
C -1.023 1.660 -0.211
F 1.834 -4.654 1.119
C -2.020 3.259 1.852
H -1.739 0.003 0.953
C -0.906 3.047 -0.272
C -0.335 -1.654 -0.728
F 3.546 -3.363 1.343
C 0.410 -2.729 -0.255
C 1.754 -2.560 0.048
F 3.173 -4.342 -0.534
C 2.358 -1.317 -0.118
C 1.607 -0.250 -0.585
C 2.575 -3.730 0.499
H -2.404 3.876 2.651
H 0.170 1.436 -1.943
SMILES: FC(F)(F)c1ccc([C@@H](S)c2ccccc2)cc1